Computed bond lengths and angles (gas phase, atoms numbered as in the SMILES, hydrogens last)

O=C(CB(O)O)[C@H]1NC[C@H](Br)[C@H]1F

bond: length (Å)
O1=C2: 1.218
C2-C3: 1.497
C3-B4: 1.586
B4-O5: 1.362
B4-O6: 1.355
C2-C7: 1.529
C7-N8: 1.468
N8-C9: 1.463
C9-C10: 1.522
C10-Br11: 1.946
C10-C12: 1.517
C12-F13: 1.396
C12-C7: 1.543

angle: value (degrees)
O1-C2-C3: 122.9
O1-C2-C7: 117.3
C3-C2-C7: 119.8
C2-C3-B4: 114.9
C3-B4-O5: 117.4
C3-B4-O6: 122.7
O5-B4-O6: 119.9
C2-C7-N8: 114.9
C2-C7-C12: 109.3
N8-C7-C12: 106.7
C7-N8-C9: 107.5
N8-C9-C10: 105.3
C9-C10-Br11: 110.7
C9-C10-C12: 101.7

O=C(CB(O)O)[C@H]1NC[C@H](Br)[C@@H]1F

bond: length (Å)
O1=C2: 1.211
C2-C3: 1.499
C3-B4: 1.597
B4-O5: 1.353
B4-O6: 1.359
C2-C7: 1.537
C7-N8: 1.474
N8-C9: 1.487
C9-C10: 1.536
C10-Br11: 1.926
C10-C12: 1.517
C12-F13: 1.384
C12-C7: 1.525

angle: value (degrees)
O1-C2-C3: 122.8
O1-C2-C7: 116.9
C3-C2-C7: 120.3
C2-C3-B4: 113.9
C3-B4-O5: 121.9
C3-B4-O6: 117.5
O5-B4-O6: 120.7
C2-C7-N8: 115.1
C2-C7-C12: 109.5
N8-C7-C12: 104.4
C7-N8-C9: 107.1
N8-C9-C10: 105.6
C9-C10-Br11: 113.4
C9-C10-C12: 103.9

O=C(CB(O)O)[C@H]1NC[C@@H](Br)[C@H]1F

bond: length (Å)
O1=C2: 1.216
C2-C3: 1.495
C3-B4: 1.591
B4-O5: 1.358
B4-O6: 1.354
C2-C7: 1.520
C7-N8: 1.461
N8-C9: 1.468
C9-C10: 1.518
C10-Br11: 1.925
C10-C12: 1.516
C12-F13: 1.389
C12-C7: 1.535

angle: value (degrees)
O1-C2-C3: 122.1
O1-C2-C7: 120.1
C3-C2-C7: 117.8
C2-C3-B4: 111.7
C3-B4-O5: 117.7
C3-B4-O6: 121.9
O5-B4-O6: 120.4
C2-C7-N8: 113.5
C2-C7-C12: 110.5
N8-C7-C12: 106.3
C7-N8-C9: 108.4
N8-C9-C10: 101.2
C9-C10-Br11: 114.3
C9-C10-C12: 102.4